Calculated reaction enthalpies from bond strengths (gas phase, 298.15 K, bond dissociation enthalpies in kJ/mol, ±2 kJ/mol)

OCc1ccccc1C1CC1 + ClCl (chlorine) → OCc1ccccc1Cl + ClC1CC1 (chlorocyclopropane)
Broken: C-C in OCc1ccccc1C1CC1 468.8, Cl-Cl in ClCl (chlorine) 242.0
Formed: C-Cl in OCc1ccccc1Cl 406.4, C-Cl in ClC1CC1 (chlorocyclopropane) 383.8
ΔH = 710.8 - 790.2 = -79.4 kJ/mol

OCc1ccccc1CO + [H][H] (hydrogen) → Cc1ccccc1CO + O (water)
Broken: C-O in OCc1ccccc1CO 349.1, H-H in [H][H] (hydrogen) 435.4
Formed: C-H in Cc1ccccc1CO 375.6, O-H in O (water) 496.4
ΔH = 784.5 - 872.0 = -87.5 kJ/mol

OCc1ccccc1Cc1ccccc1 + N (ammonia) → Nc1ccccc1CO + Cc1ccccc1 (toluene)
Broken: C-C in OCc1ccccc1Cc1ccccc1 383.8, N-H in N (ammonia) 448.6
Formed: C-N in Nc1ccccc1CO 446.7, C-H in Cc1ccccc1 (toluene) 374.7
ΔH = 832.4 - 821.4 = 11.0 kJ/mol

Oc1ccccc1C(F)(F)F + Cl (hydrogen chloride) → FC(F)(F)c1ccccc1Cl + O (water)
Broken: C-O in Oc1ccccc1C(F)(F)F 466.3, Cl-H in Cl (hydrogen chloride) 431.1
Formed: C-Cl in FC(F)(F)c1ccccc1Cl 397.2, O-H in O (water) 496.4
ΔH = 897.4 - 893.6 = 3.8 kJ/mol